Tautomers (computed, isolated molecules, 298.15 K, ±1.4 to 4 kJ/mol)

tautomer A	tautomer B	ΔH (A to B) (kJ/mol)	ΔG (A to B) (kJ/mol)	B at equilibrium (%)
CC(=O)C=C(O)c1cccs1	C=C(O)C=C(O)c1cccs1	77	79	<1
CC(=O)C=C(O)c1cccs1	CC(=O)CC(=O)c1cccs1	9	7	6
CC(=O)C=C(O)c1cccs1	CC(O)=CC(=O)c1cccs1	-5	-3	77
CC(=O)C=C(O)c1cccs1	C=C(O)CC(=O)c1cccs1	54	56	<1
CC(=O)c1cc(C(=O)N(C(=O)O)C(C)(C)C)ccc1S(C)(=O)=O	C=C(O)c1cc(C(=O)N(C(=O)O)C(C)(C)C)ccc1S(C)(=O)=O	42	46	<1
C#CCc1cccnc1NC(C)=O	C#CCc1cccnc1N=C(C)O	9	12	<1
C#CCc1cccnc1NC(C)=O	C#CCc1cccnc1NC(=C)O	77	81	<1
C#CCc1cccnc1NC(C)=O	C#CCc1ccc[nH]c1=NC(C)=O	14	15	<1
C#CCc1cccnc1NC(C)=O	C#CCc1ccc[nH]c1=NC(=C)O	119	122	<1
CNC(=O)c1ccccc1	CN=C(O)c1ccccc1	57	59	<1
CC(C)(C)c1cccc(CCC(=O)O)c1	CC(C)(C)c1cccc(CC=C(O)O)c1	106	105	<1
CN(C)N1CCC(C2CC2)CC1=O	CN(C)N1CCC(C2CC2)C=C1O	82	85	<1
CC(=O)N1CCC(N(C)C)CC1=O	C=C(O)N1CCC(N(C)C)CC1=O	71	72	<1
CC(=O)N1CCC(N(C)C)CC1=O	C=C(O)N1CCC(N(C)C)C=C1O	173	171	<1
CC(=O)N1CCC(N(C)C)CC1=O	CC(=O)N1CCC(N(C)C)C=C1O	60	62	<1
CC(=S)OCC=O	CC(=S)OC=CO	41	40	<1
CC(=S)OCC=O	C=C(S)OC=CO	85	85	<1
CC(=S)OCC=O	C=C(S)OCC=O	63	63	<1
CP(C)C1C(=O)NC(=O)C1CO	CP(C)C1C(O)=NC(=O)C1CO	69	69	<1
CP(C)C1C(=O)NC(=O)C1CO	CP(C)C1=C(O)NC(=O)C1CO	81	79	<1
CP(C)C1C(=O)NC(=O)C1CO	CP(C)C1C(=O)N=C(O)C1CO	72	71	<1
CP(C)C1C(=O)NC(=O)C1CO	CP(C)C1=C(O)N=C(O)C1CO	132	131	<1
FC(F)(F)c1csc(S)n1	FC(F)(F)c1csc(=S)[nH]1	-1	1	42
CS(=O)C1=CC1C=O	CS(=O)C1=CC1=CO	79	80	<1
(2-oxopropyl)cyclopropane, CC(=O)CC1CC1	CC(O)=CC1CC1	35	39	<1
(2-oxopropyl)cyclopropane, CC(=O)CC1CC1	C=C(O)CC1CC1	47	51	<1